# Computed enthalpies of isomers (isolated molecules, 298.15 K)

## C7H12O2 (±0.018 eV)

| isomer | relative enthalpy (eV) |
| --- | --- |
| O=C(O)CCC1CCC1 | 0.000 |
| C=CCCCOC(C)=O | 0.158 |

## C9H11NOS (±0.01 eV)

| isomer | relative enthalpy (eV) |
| --- | --- |
| CC[C@@H]1NC(=O)[C@H]1c1cccs1 | 0.000 |
| CC[C@@H]1NC(=O)[C@@H]1c1cccs1 | 0.015 |

## C9H16O2 (±0.009 eV)

| isomer | relative enthalpy (eV) |
| --- | --- |
| CC(=O)[C@H]1CC[C@H](CO)CC1 | 0.000 |
| CC(=O)[C@H]1CC[C@@H](CO)CC1 | 0.020 |

## C11H18O (±0.01 eV)

| isomer | relative enthalpy (eV) |
| --- | --- |
| C=CC[C@@H](C=C)C[C@H](C=C)CO | 0.000 |
| C=CC[C@@H](C=C)C[C@@H](C=C)CO | 0.065 |

## C2H6FNO2S2 (±0.016 eV)

| isomer | relative enthalpy (eV) |
| --- | --- |
| O=S(=O)(CS)NCF | 0.000 |
| O=S(=O)(CF)NCS | 0.406 |

## C16H22N6O2 (±0.015 eV)

| isomer | relative enthalpy (eV) |
| --- | --- |
| CN(C)[C@@H]1CCO[C@@H]2Cc3nc(OCn4ccnc4)nnc3C[C@@H]12 | 0.000 |
| CN(C)[C@@H]1CCO[C@@H]2Cc3nc(OCn4ccnc4)nnc3C[C@H]12 | 0.033 |
| CN(C)[C@@H]1CCO[C@H]2Cc3nc(OCn4ccnc4)nnc3C[C@H]21 | 0.108 |
| CN(C)[C@@H]1CCO[C@H]2Cc3nc(OCn4ccnc4)nnc3C[C@@H]21 | 0.293 |

## C7H12ClN (±0.008 eV)

| isomer | relative enthalpy (eV) |
| --- | --- |
| C=CCCN(C)/C=C/Cl | 0.000 |
| C=CCCN(C)/C=C\Cl | 0.078 |

## C11H13NO2 (±0.03 eV)

| isomer | relative enthalpy (eV) |
| --- | --- |
| Cc1ccc(CC(=O)CC(N)=O)cc1 | 0.000 |
| CC(=O)NCC(=O)Cc1ccccc1 | 0.246 |